# Computed reaction energies (gas phase, 298.15 K, ±0.02 eV)

reaction: type, reaction enthalpy (eV), ΔG (eV), log10 K
C#Cc1c[nH]c(N)n1 + chlorine (ClCl) -> C#Cc1nc(N)[nH]c1Cl + hydrogen chloride (Cl): chlorination of the aromatic ring, -1.120, -1.106, 18.7
CCCOC=O + methane (C) -> ethane (CC) + CCOC=O: exchange of groups with methane, 0.110, 0.073, -1.2